**Computed effects of one substituent (isolated molecules, 298.15 K, from a machine-learned potential, ±0.5 kcal/mol)**

**Bond dissociation enthalpy**

substituent	molecule	product	bond dissociation enthalpy (kcal/mol)
H	NCCN	[NH]CCN + [H]	99.4
methyl	CC(N)CN	CC([NH])CN + [H]	100.6
propargyl	C#CCC(N)CN	C#CCC([NH])CN + [H]	100.7
fluoromethyl	NCC(N)CF	[NH]C(CN)CF + [H]	100.8
methoxycarbonyl	COC(=O)C(N)CN	COC(=O)C([NH])CN + [H]	100.9
2-oxopropyl	CC(=O)CC(N)CN	CC(=O)CC([NH])CN + [H]	100.9
hydroxy	NCC(N)O	[NH]C(O)CN + [H]	101.9
nitro	NCC(N)[N+](=O)[O-]	[NH]C(CN)[N+](=O)[O-] + [H]	104.5

substituent	molecule	product	bond dissociation enthalpy (kcal/mol)
amino	CC(C)COC(=O)C(N)O	CC(C)COC(=O)[CH]N + [OH]	80.7
acetamido	CC(=O)NC(O)C(=O)OCC(C)C	CC(=O)N[CH]C(=O)OCC(C)C + [OH]	82.0
carboxy	CC(C)COC(=O)C(O)C(=O)O	CC(C)COC(=O)[CH]C(=O)O + [OH]	87.2
methoxycarbonyl	COC(=O)C(O)C(=O)OCC(C)C	COC(=O)[CH]C(=O)OCC(C)C + [OH]	89.6
methyl	CC(C)COC(=O)C(C)O	C[CH]C(=O)OCC(C)C + [OH]	89.9
methoxy	COC(O)C(=O)OCC(C)C	CO[CH]C(=O)OCC(C)C + [OH]	91.3
isopropyl	CC(C)COC(=O)C(O)C(C)C	CC(C)[CH]C(=O)OCC(C)C + [OH]	91.8
methylsulfonyl	CC(C)COC(=O)C(O)S(C)(=O)=O	CC(C)COC(=O)[CH]S(C)(=O)=O + [OH]	94.5

**Proton affinity**

substituent	molecule	product	proton affinity (kcal/mol)
cyanomethyl	N#CCC1CCCC1=O	N#CCC1CCCC1=[OH+]	195.5
methyl	CC1CCCC1=O	CC1CCCC1=[OH+]	199.4
methylsulfonyl	CS(=O)(=O)C1CCCC1=O	CS(=O)(=O)C1CCCC1=[OH+]	199.6
chloromethyl	O=C1CCCC1CCl	[OH+]=C1CCCC1CCl	200.2
isopropyl	CC(C)C1CCCC1=O	CC(C)C1CCCC1=[OH+]	201.7
allyl	C=CCC1CCCC1=O	C=CCC1CCCC1=[OH+]	203.9
propargyl	C#CCC1CCCC1=O	C#CCC1CCCC1=[OH+]	204.9
2-oxopropyl	CC(=O)CC1CCCC1=O	CC(=O)CC1CCCC1=[OH+]	216.0